MgSiO3 clusters by size (errors not measured), computed

| units | shape | neighbours per atom | binding energy per unit, from single units (kcal/mol) |
| --- | --- | --- | --- |
| 2 | flattened | 2.8 | 77.4 |
| 3 | compact | 2.8 | 102.0 |